**Bond lengths and angles (calculated, isolated molecules, atoms numbered as in the SMILES, hydrogens last)**

NS(=O)(=O)[C@@]12CCCC[C@@H]1OCCSC2:

bond: length (Å)
- N1-S2: 1.634
- S2=O3: 1.427
- S2=O4: 1.429
- S2-C5: 1.824
- C5-C6: 1.544
- C6-C7: 1.526
- C7-C8: 1.523
- C8-C9: 1.523
- C9-C10: 1.522
- C10-O11: 1.428
- O11-C12: 1.414
- C12-C13: 1.516
- C13-S14: 1.807
- S14-C15: 1.810
- C10-C5: 1.544
- C15-C5: 1.541

angle: value (degrees)
- N1-S2-O3: 107.0
- N1-S2-O4: 105.1
- N1-S2-C5: 108.1
- O3-S2-O4: 120.7
- O3-S2-C5: 106.0
- O4-S2-C5: 109.4
- S2-C5-C6: 107.8
- S2-C5-C10: 111.2
- S2-C5-C15: 107.8
- C6-C5-C10: 111.4
- C6-C5-C15: 106.8
- C10-C5-C15: 111.7
- C5-C6-C7: 115.4
- C6-C7-C8: 110.5

CP(C)[C@@H](O)C(=O)C[SiH3]:

bond: length (Å)
- C1-P2: 1.833
- P2-C3: 1.832
- P2-C4: 1.882
- C4-O5: 1.401
- C4-C6: 1.513
- C6=O7: 1.218
- C6-C8: 1.492
- C8-Si9: 1.887

angle: value (degrees)
- C1-P2-C3: 99.6
- C1-P2-C4: 98.5
- C3-P2-C4: 97.4
- P2-C4-O5: 113.6
- P2-C4-C6: 109.1
- O5-C4-C6: 110.1
- C4-C6-O7: 118.7
- C4-C6-C8: 118.4
- O7-C6-C8: 122.9
- C6-C8-Si9: 110.6

C=C[C@@H](CN)C[C@H](C=C)S(C)(=O)=O:

bond: length (Å)
- C1=C2: 1.333
- C2-C3: 1.498
- C3-C4: 1.535
- C4-N5: 1.455
- C3-C6: 1.532
- C6-C7: 1.535
- C7-C8: 1.497
- C8=C9: 1.332
- C7-S10: 1.800
- S10-C11: 1.767
- S10=O12: 1.437
- S10=O13: 1.436

angle: value (degrees)
- C1-C2-C3: 124.8
- C2-C3-C4: 110.4
- C2-C3-C6: 110.9
- C4-C3-C6: 108.8
- C3-C4-N5: 115.8
- C3-C6-C7: 116.0
- C6-C7-C8: 110.8
- C6-C7-S10: 109.2
- C8-C7-S10: 109.6
- C7-C8-C9: 123.5
- C7-S10-C11: 104.3
- C7-S10-O12: 108.8
- C7-S10-O13: 107.7
- C11-S10-O12: 107.2

CSC(C)(C)Cc1ccccc1:

bond: length (Å)
- C1-S2: 1.804
- S2-C3: 1.833
- C3-C4: 1.521
- C3-C5: 1.527
- C3-C6: 1.544
- C6-C7: 1.502
- C7:C8: 1.396
- C8:C9: 1.391
- C9:C10: 1.391
- C10:C11: 1.391
- C11:C12: 1.390
- C12:C7: 1.396

angle: value (degrees)
- C1-S2-C3: 104.5
- S2-C3-C4: 111.4
- S2-C3-C5: 104.4
- S2-C3-C6: 111.6
- C4-C3-C5: 109.5
- C4-C3-C6: 111.9
- C5-C3-C6: 107.7
- C3-C6-C7: 116.1
- C6-C7-C8: 121.2
- C6-C7-C12: 120.3
- C8-C7-C12: 118.4
- C7-C8-C9: 120.9
- C8-C9-C10: 120.0
- C9-C10-C11: 119.6

CO[C@@H]1CO[C@@]23CC[C@@H](NO)N[C@@H]2CCN[C@@]13N:

bond: length (Å)
- C1-O2: 1.414
- O2-C3: 1.407
- C3-C4: 1.537
- C4-O5: 1.426
- O5-C6: 1.430
- C6-C7: 1.534
- C7-C8: 1.528
- C8-C9: 1.520
- C9-N10: 1.466
- N10-O11: 1.441
- C9-N12: 1.457
- N12-C13: 1.466
- C13-C14: 1.521
- C14-C15: 1.521
- C15-N16: 1.461
- N16-C17: 1.472
- C17-N18: 1.444
- C17-C3: 1.551
- C13-C6: 1.528
- C17-C6: 1.552

angle: value (degrees)
- C1-O2-C3: 114.2
- O2-C3-C4: 107.6
- O2-C3-C17: 116.3
- C4-C3-C17: 102.3
- C3-C4-O5: 107.7
- C4-O5-C6: 107.5
- O5-C6-C7: 108.9
- O5-C6-C13: 107.1
- O5-C6-C17: 101.4
- C7-C6-C13: 109.3
- C7-C6-C17: 115.4
- C13-C6-C17: 114.0
- C6-C7-C8: 114.7
- C7-C8-C9: 112.2

CO[C@@H]1CO[C@@]23CC[C@@H](NO)N[C@H]2CCN[C@@]13N:

bond: length (Å)
- C1-O2: 1.411
- O2-C3: 1.414
- C3-C4: 1.530
- C4-O5: 1.427
- O5-C6: 1.428
- C6-C7: 1.533
- C7-C8: 1.527
- C8-C9: 1.518
- C9-N10: 1.458
- N10-O11: 1.437
- C9-N12: 1.455
- N12-C13: 1.460
- C13-C14: 1.514
- C14-C15: 1.516
- C15-N16: 1.460
- N16-C17: 1.451
- C17-N18: 1.453
- C17-C3: 1.542
- C13-C6: 1.535
- C17-C6: 1.544

angle: value (degrees)
- C1-O2-C3: 112.4
- O2-C3-C4: 113.6
- O2-C3-C17: 109.8
- C4-C3-C17: 102.2
- C3-C4-O5: 107.9
- C4-O5-C6: 109.9
- O5-C6-C7: 109.7
- O5-C6-C13: 108.0
- O5-C6-C17: 103.4
- C7-C6-C13: 108.1
- C7-C6-C17: 113.8
- C13-C6-C17: 113.5
- C6-C7-C8: 110.1
- C7-C8-C9: 110.0